Calculated conformers (isolated molecules, atoms numbered as in the SMILES, hydrogens last, from a machine-learned potential, ±0.004 eV)

NC(=O)[C@H]1S[C@@H](O)CCO[C@]1(N)S(=O)(=O)c1nnc(Br)[nH]1:

| conformer | shape | relative energy (eV) |
| --- | --- | --- |
| 1 | H22-N1-C2-O3 -159°; N1-C2-C4-S5 118°; S5-C6-O7-H26 -60°; O10-C11-N12-H31 168°; O10-C11-S13-O14 -173°; hydrogen bond N12-H···O3 2.15 Å | 0.000 |
| 2 | H22-N1-C2-O3 7°; N1-C2-C4-S5 -55°; S5-C6-O7-H26 73°; O10-C11-N12-H31 -154°; O10-C11-S13-O14 -76°; hydrogen bond N12-H···N17 2.18 Å | 0.043 |
| 3 | H22-N1-C2-O3 161°; N1-C2-C4-S5 -78°; S5-C6-O7-H26 -61°; O10-C11-N12-H31 -59°; O10-C11-S13-O14 167°; hydrogen bond N1-H···N12 2.06 Å; hydrogen bond N12-H···N17 2.25 Å | 0.045 |
| 4 | H22-N1-C2-O3 178°; N1-C2-C4-S5 79°; S5-C6-O7-H26 59°; O10-C11-N12-H31 174°; O10-C11-S13-O14 37°; hydrogen bond O7-H···N12 1.95 Å; hydrogen bond N12-H···O3 2.14 Å | 0.071 |
| 5 | H22-N1-C2-O3 -156°; N1-C2-C4-S5 126°; S5-C6-O7-H26 -62°; O10-C11-N12-H31 96°; O10-C11-S13-O14 59°; hydrogen bond N21-H···N12 2.23 Å | 0.210 |

[SiH3][C@@H]1C=C[C@H]([C@H]2CO2)C=C1:

| conformer | shape | relative energy (eV) |
| --- | --- | --- |
| 1 | C4-C5-C6-C7 92° | 0.000 |
| 2 | C4-C5-C6-C7 -26° | 0.016 |
| 3 | C4-C5-C6-C7 -143° | 0.062 |

[SiH3][C@@H]1C=C[C@@H]([C@H]2CO2)C=C1:

| conformer | shape | relative energy (eV) |
| --- | --- | --- |
| 1 | C4-C5-C6-C7 -143° | 0.000 |
| 2 | C4-C5-C6-C7 96° | 0.014 |
| 3 | C4-C5-C6-C7 -23° | 0.096 |

C=Cc1c(C#N)cc(NN)c2c1CCS2:

| conformer | shape | relative energy (eV) |
| --- | --- | --- |
| 1 | C1-C2-C3-C4 150°; C7-C8-N9-N10 19°; C8-N9-N10-H21 -82° | 0.000 |
| 2 | C1-C2-C3-C4 -34°; C7-C8-N9-N10 19°; C8-N9-N10-H21 -147° | 0.048 |
| 3 | C1-C2-C3-C4 150°; C7-C8-N9-N10 -19°; C8-N9-N10-H21 145° | 0.050 |
| 4 | C1-C2-C3-C4 -148°; C7-C8-N9-N10 135°; C8-N9-N10-H21 -28° | 0.085 |
| 5 | C1-C2-C3-C4 -37°; C7-C8-N9-N10 -134°; C8-N9-N10-H21 -91° | 0.115 |

CC(=O)Cc1cccc(OO)c1:

| conformer | shape | relative energy (eV) |
| --- | --- | --- |
| 1 | C1-C2-C4-C5 78°; C2-C4-C5-C6 -112°; C8-C9-O10-O11 -176°; C9-O10-O11-H21 -113° | 0.000 |
| 2 | C1-C2-C4-C5 -63°; C2-C4-C5-C6 -65°; C8-C9-O10-O11 0°; C9-O10-O11-H21 -117° | 0.011 |
| 3 | C1-C2-C4-C5 -55°; C2-C4-C5-C6 108°; C8-C9-O10-O11 -178°; C9-O10-O11-H21 -116° | 0.012 |
| 4 | C1-C2-C4-C5 -62°; C2-C4-C5-C6 -68°; C8-C9-O10-O11 0°; C9-O10-O11-H21 116° | 0.014 |
| 5 | C1-C2-C4-C5 179°; C2-C4-C5-C6 -101°; C8-C9-O10-O11 179°; C9-O10-O11-H21 -105° | 0.046 |

CCOc1c(N)ccc(C#CO)c1C(=O)O:

| conformer | shape | relative energy (eV) |
| --- | --- | --- |
| 1 | C1-C2-O3-C4 -179°; C2-O3-C4-C5 87°; C4-C5-N6-H22 26°; C9-C13-C14-O15 -117°; C13-C14-O16-H27 -179° | 0.000 |
| 2 | C1-C2-O3-C4 -177°; C2-O3-C4-C5 82°; C4-C5-N6-H22 28°; C9-C13-C14-O15 57°; C13-C14-O16-H27 -180° | 0.012 |
| 3 | C1-C2-O3-C4 177°; C2-O3-C4-C5 -83°; C4-C5-N6-H22 -156°; C9-C13-C14-O15 -62°; C13-C14-O16-H27 180° | 0.046 |
| 4 | C1-C2-O3-C4 180°; C2-O3-C4-C5 91°; C4-C5-N6-H22 -14°; C9-C13-C14-O15 -116°; C13-C14-O16-H27 -179° | 0.053 |